Geometry and vibrations (calculated, gas phase, Å, at the energy minimum)

COc1ccc([C@H](CCN)N=O)cc1, C10H14N2O2:

28
COc1ccc([C@H](CCN)N=O)cc1
C 1.3969 0.7926 -4.3362
O 2.0726 0.1691 -3.2611
C 1.5052 0.2768 -2.0319
C 0.3153 0.9517 -1.7706
C -0.1780 0.9957 -0.4688
C 0.4961 0.3789 0.5798
C -0.0241 0.4440 1.9885
C -1.4558 -0.0566 2.1504
C -1.5887 -1.5275 1.7964
N -2.9772 -1.9470 1.9626
N -0.0357 1.8901 2.3925
O 0.6185 2.1173 3.3790
C 1.6943 -0.2820 0.3010
C 2.1945 -0.3418 -0.9882
H 1.3140 1.8692 -4.1790
H 1.9981 0.6009 -5.2183
H 0.4010 0.3684 -4.4750
H -0.2319 1.4441 -2.5593
H -1.0990 1.5294 -0.2774
H 0.6508 -0.0804 2.6685
H -1.7658 0.1005 3.1874
H -2.1304 0.5263 1.5229
H -1.3149 -1.6713 0.7511
H -0.8781 -2.1085 2.3976
H -3.2363 -1.9251 2.9403
H -3.0991 -2.9008 1.6516
H 2.2399 -0.7575 1.1056
H 3.1180 -0.8568 -1.2095

Frequencies (harmonic, cm-1): 25, 39, 55, 83, 87, 110, 152, 180, 225, 249, 278, 283, 311, 360, 402, 422, 452, 485, 523, 555, 619, 645, 738, 749, 805, 825, 839, 844, 872, 934, 961, 976, 997, 1028, 1036, 1081, 1102, 1113, 1139, 1169, 1183, 1198, 1213, 1221, 1251, 1289, 1295, 1335, 1336, 1342, 1359, 1380, 1437, 1457, 1480, 1496, 1507, 1518, 1525, 1554, 1589, 1630, 1662, 1662, 2976, 3023, 3033, 3053, 3079, 3092, 3101, 3159, 3178, 3189, 3208, 3221, 3505, 3592
Zero-point energy: 611 kJ/mol
Entropy at 298.15 K (vibrations below 60 cm^-1 counted as 60): 503.9 J/(mol K)
Rotational constants (GHz): 1.034, 0.361, 0.307

Cc1ccncc1C(=O)O, C7H7NO2:

17
Cc1ccncc1C(=O)O
C -2.0507 -0.0058 -0.1001
C -0.6410 0.1703 0.3783
C -0.4050 0.6879 1.6488
C 0.8930 0.8500 2.1110
N 1.9786 0.5369 1.4003
C 1.7632 0.0431 0.1826
C 0.4973 -0.1614 -0.3745
C 0.3838 -0.7210 -1.7420
O -0.6473 -0.9457 -2.3262
O 1.5856 -0.9690 -2.3052
H -2.7426 0.3342 0.6672
H -2.2553 -1.0489 -0.3306
H -2.2276 0.5506 -1.0174
H -1.2377 0.9635 2.2806
H 1.0717 1.2499 3.1009
H 2.6418 -0.2095 -0.3927
H 1.3922 -1.3251 -3.1810

Frequencies (harmonic, cm-1): 32, 134, 198, 224, 235, 344, 394, 395, 501, 512, 557, 599, 670, 729, 758, 791, 846, 855, 968, 1009, 1020, 1063, 1077, 1116, 1206, 1215, 1253, 1272, 1330, 1390, 1423, 1440, 1486, 1487, 1531, 1608, 1641, 1793, 3057, 3134, 3142, 3174, 3197, 3210, 3779
Zero-point energy: 346 kJ/mol
Entropy at 298.15 K (vibrations below 60 cm^-1 counted as 60): 380.3 J/(mol K)
Rotational constants (GHz): 2.241, 1.240, 0.802

C=COC(=O)CC, C5H8O2:

15
C=COC(=O)CC
C -1.4331 2.8264 -1.0097
C -1.3677 1.5306 -0.7383
O -0.1943 0.9945 -0.2464
C -0.1849 -0.3420 0.0156
O -1.1309 -1.0610 -0.1508
C 1.1634 -0.7591 0.5292
C 1.2335 -2.2454 0.8243
H -0.5877 3.4787 -0.8549
H -2.3517 3.2375 -1.3946
H -2.1711 0.8231 -0.8675
H 1.3744 -0.1594 1.4155
H 1.9014 -0.4596 -0.2161
H 1.0322 -2.8266 -0.0725
H 0.4952 -2.5268 1.5712
H 2.2213 -2.5107 1.1951

Frequencies (harmonic, cm-1): 44, 78, 130, 168, 220, 299, 406, 472, 568, 680, 718, 811, 873, 886, 961, 990, 1036, 1110, 1117, 1175, 1211, 1290, 1319, 1396, 1427, 1431, 1471, 1504, 1511, 1700, 1815, 3058, 3059, 3096, 3138, 3142, 3176, 3237, 3278
Zero-point energy: 323 kJ/mol
Entropy at 298.15 K (vibrations below 60 cm^-1 counted as 60): 369.7 J/(mol K)
Rotational constants (GHz): 8.916, 1.347, 1.187

C#CC[C@H](CN)CC=C, C8H13N:

22
C#CC[C@H](CN)CC=C
C 1.7311 2.5500 0.5538
C 0.9681 1.6872 0.9122
C 0.0498 0.6229 1.3154
C -0.0436 -0.5058 0.2783
C 1.2560 -1.2998 0.2250
N 1.5121 -1.9629 1.5023
C -0.4090 -0.0018 -1.1209
C -1.6682 0.8060 -1.1579
C -2.7968 0.4056 -1.7421
H 2.4038 3.3147 0.2544
H -0.9374 1.0519 1.4891
H 0.3934 0.1937 2.2562
H -0.8407 -1.1764 0.6162
H 2.0792 -0.6093 0.0311
H 1.2100 -1.9935 -0.6224
H 2.4607 -2.3079 1.5402
H 0.9059 -2.7656 1.6092
H 0.4212 0.6043 -1.4949
H -0.5125 -0.8606 -1.7876
H -1.6418 1.7759 -0.6727
H -3.6838 1.0225 -1.7396
H -2.8575 -0.5511 -2.2452

Frequencies (harmonic, cm-1): 49, 74, 80, 146, 157, 201, 228, 279, 352, 360, 370, 421, 491, 602, 638, 648, 668, 814, 840, 869, 914, 935, 945, 976, 1012, 1031, 1036, 1102, 1130, 1141, 1184, 1248, 1265, 1299, 1319, 1330, 1359, 1380, 1387, 1430, 1459, 1483, 1488, 1514, 1660, 1693, 2168, 2988, 3016, 3026, 3059, 3069, 3076, 3104, 3139, 3152, 3233, 3462, 3509, 3597
Zero-point energy: 506 kJ/mol
Entropy at 298.15 K (vibrations below 60 cm^-1 counted as 60): 424.6 J/(mol K)
Rotational constants (GHz): 1.856, 1.141, 0.808

COC(=O)COCOCP(C)C, C7H15O4P:

27
COC(=O)COCOCP(C)C
C 1.9251 -0.8050 2.7811
O 2.2642 -0.9316 1.3947
C 1.9576 0.1374 0.6445
O 1.4131 1.1229 1.0621
C 2.4695 -0.0690 -0.7676
O 1.8657 0.7763 -1.7079
C 0.7149 0.2156 -2.2848
O -0.3295 0.0231 -1.3847
C -0.9772 1.2414 -1.0124
P -2.4577 0.9520 0.0397
C -3.2843 -0.3534 -0.9517
C -1.7032 -0.0865 1.3511
H 2.4073 0.0703 3.2082
H 2.2851 -1.7116 3.2528
H 0.8485 -0.7143 2.8965
H 2.3524 -1.1220 -1.0343
H 3.5355 0.1609 -0.7534
H 0.9435 -0.7735 -2.6888
H 0.4293 0.9066 -3.0795
H -0.2835 1.8841 -0.4675
H -1.3038 1.7682 -1.9164
H -2.6041 -1.1700 -1.1885
H -4.1340 -0.7396 -0.3901
H -3.6635 0.0778 -1.8779
H -1.1432 -0.9215 0.9297
H -2.4933 -0.4695 1.9965
H -1.0343 0.5309 1.9487

Frequencies (harmonic, cm-1): 38, 51, 64, 79, 106, 141, 155, 162, 172, 195, 208, 236, 260, 269, 294, 333, 377, 414, 470, 575, 629, 684, 722, 729, 768, 791, 847, 910, 911, 948, 964, 977, 987, 1021, 1062, 1111, 1167, 1186, 1200, 1219, 1247, 1265, 1308, 1313, 1324, 1336, 1365, 1415, 1441, 1462, 1471, 1474, 1475, 1480, 1484, 1487, 1498, 1510, 1514, 1817, 3004, 3027, 3031, 3035, 3040, 3067, 3087, 3092, 3099, 3120, 3123, 3130, 3132, 3151, 3181
Zero-point energy: 589 kJ/mol
Entropy at 298.15 K (vibrations below 60 cm^-1 counted as 60): 513.2 J/(mol K)
Rotational constants (GHz): 1.072, 0.559, 0.419

CCO[C@]1(CCCc2nccnn2)CNC[C@](/C=N/O)(C(F)F)C1, C15H23F2N5O2:

47
CCO[C@]1(CCCc2nccnn2)CNC[C@](/C=N/O)(C(F)F)C1
C -1.4178 0.3687 4.6440
C -0.4833 -0.0813 3.5461
O -0.6235 0.8385 2.4773
C 0.2120 0.6414 1.3313
C -0.0141 -0.7484 0.7271
C -1.4693 -1.0723 0.4163
C -1.6494 -2.5098 -0.0763
C -1.1222 -2.7100 -1.4633
N -1.8003 -2.1131 -2.4629
C -1.3399 -2.3563 -3.6733
C -0.2253 -3.1740 -3.8615
N 0.4311 -3.6946 -2.8380
N -0.0276 -3.4575 -1.6063
C 1.6902 0.8281 1.7118
N 2.5871 1.0305 0.5847
C 2.1854 2.1537 -0.2383
C 0.7417 2.0542 -0.7604
C 0.5901 0.9963 -1.8211
N 1.6168 0.4188 -2.3026
O 1.2454 -0.5288 -3.2652
C 0.3783 3.3748 -1.4303
F -0.8904 3.3299 -1.9230
F 0.4165 4.4003 -0.5427
C -0.2115 1.7942 0.4161
H -2.4430 0.3925 4.2793
H -1.3641 -0.3148 5.4901
H -1.1508 1.3674 4.9831
H -0.7428 -1.0945 3.2236
H 0.5478 -0.1011 3.9101
H 0.3723 -1.4936 1.4283
H 0.5960 -0.8590 -0.1708
H -1.8698 -0.3962 -0.3411
H -2.0718 -0.9234 1.3128
H -2.7125 -2.7520 -0.0933
H -1.1453 -3.2094 0.5891
H -1.8501 -1.8966 -4.5100
H 0.1598 -3.4010 -4.8454
H 1.7545 1.7062 2.3611
H 2.0484 -0.0316 2.2785
H 2.6490 0.1960 0.0161
H 2.8814 2.2482 -1.0706
H 2.2584 3.0574 0.3698
H -0.4083 0.7289 -2.1645
H 2.0819 -0.9493 -3.4816
H 1.0497 3.6189 -2.2544
H -0.2316 2.6885 1.0401
H -1.2293 1.6349 0.0602

Frequencies (harmonic, cm-1): 17, 28, 38, 54, 60, 68, 83, 84, 88, 106, 145, 156, 173, 180, 186, 209, 236, 256, 265, 302, 304, 320, 335, 355, 362, 370, 381, 393, 405, 412, 446, 482, 490, 526, 536, 568, 586, 618, 643, 647, 724, 762, 774, 811, 824, 829, 845, 849, 874, 902, 910, 914, 927, 956, 976, 982, 988, 1001, 1014, 1035, 1037, 1063, 1072, 1076, 1088, 1106, 1109, 1116, 1125, 1146, 1151, 1158, 1184, 1186, 1202, 1208, 1230, 1241, 1252, 1280, 1296, 1299, 1311, 1326, 1332, 1341, 1355, 1365, 1369, 1392, 1394, 1397, 1403, 1407, 1414, 1417, 1432, 1445, 1450, 1485, 1486, 1488, 1492, 1496, 1501, 1505, 1507, 1511, 1536, 1577, 1602, 1695, 3005, 3025, 3032, 3046, 3049, 3050, 3051, 3056, 3063, 3082, 3086, 3091, 3100, 3109, 3110, 3112, 3116, 3129, 3136, 3176, 3202, 3536, 3824
Zero-point energy: 1023 kJ/mol
Entropy at 298.15 K (vibrations below 60 cm^-1 counted as 60): 676.8 J/(mol K)
Rotational constants (GHz): 0.288, 0.192, 0.142